## Calculated enthalpies of isomers of C13H19N (isolated molecules, 298.15 K, ±1 kJ/mol)

| isomer | relative enthalpy (kJ/mol) |
| --- | --- |
| NC[C@H]1CCCC[C@H]1c1ccccc1 | 10.9 |
| NC[C@H]1CCCC[C@@H]1c1ccccc1 | 0.0 |